Calculated enthalpies of homolysis (gas phase, 298.15 K, ±0.5 kcal/mol)

CC(C)C#[N+][O-]:

bond  radicals formed            enthalpy of homolysis (kcal/mol)
C-C   [CH3] + C[CH]C#[N+][O-]    76.1
C-C   C[CH]C + [C]#[N+][O-]      95.0
C-H   [CH2]C(C)C#[N+][O-] + [H]  103.2
C-H   C[C](C)C#[N+][O-] + [H]    84.9

c1ccc(OC2CO2)cc1:

bond  radicals formed           enthalpy of homolysis (kcal/mol)
C-O   [c]1ccccc1 + [O]C1CO1     94.1
C-O   [O]c1ccccc1 + [CH]1CO1    76.9
C-H   [c]1ccc(OC2CO2)cc1 + [H]  113.6
C-H   [c]1cccc(OC2CO2)c1 + [H]  112.6
C-H   [c]1ccccc1OC1CO1 + [H]    113.9
C-H   c1ccc(O[C]2CO2)cc1 + [H]  104.0
C-H   [CH]1OC1Oc1ccccc1 + [H]   103.8